# Conformers (computed, isolated molecules, atoms numbered as in the SMILES, hydrogens last, ±0.1 kcal/mol)

## COC(=O)[C@]12CCOC[C@H]1CC[C@H]2NC(=O)[C@@H]1CCOC1

conformer	shape	ΔE (kcal/mol)
1	C1-O2-C3-O4 -9°; O2-C3-C5-C6 165°; C12-C13-N14-C15 -155°; C13-N14-C15-O16 9°; N14-C15-C17-C18 -150°; C3 on C5 axial; C13 on C5 equatorial; C11 on C10 axial	0.00
2	C1-O2-C3-O4 7°; O2-C3-C5-C6 -33°; C12-C13-N14-C15 -152°; C13-N14-C15-O16 4°; N14-C15-C17-C18 -140°; C3 on C5 axial; C13 on C5 equatorial; C11 on C10 axial	0.60
3	C1-O2-C3-O4 7°; O2-C3-C5-C6 -35°; C12-C13-N14-C15 -152°; C13-N14-C15-O16 5°; N14-C15-C17-C18 -139°; C3 on C5 axial; C13 on C5 equatorial; C11 on C10 axial	0.60
4	C1-O2-C3-O4 1°; O2-C3-C5-C6 -50°; C12-C13-N14-C15 -67°; C13-N14-C15-O16 9°; N14-C15-C17-C18 -131°; C3 on C5 axial; C13 on C5 equatorial; C11 on C10 axial	3.29
5	C1-O2-C3-O4 7°; O2-C3-C5-C6 -25°; C12-C13-N14-C15 -155°; C13-N14-C15-O16 8°; N14-C15-C17-C18 -154°	5.16

## COC(=O)[C@]12CCOC[C@H]1CC[C@@H]2NC(=O)[C@H]1CCOC1

conformer	shape	ΔE (kcal/mol)
1	C1-O2-C3-O4 0°; O2-C3-C5-C6 55°; C12-C13-N14-C15 134°; C13-N14-C15-O16 -3°; N14-C15-C17-C18 133°; C3 on C5 equatorial; C13 on C5 axial; C11 on C10 equatorial; hydrogen bond N14-H···O4 2.20 Å	0.00
2	C1-O2-C3-O4 8°; O2-C3-C5-C6 -28°; C12-C13-N14-C15 163°; C13-N14-C15-O16 -10°; N14-C15-C17-C18 39°; C3 on C5 axial; C13 on C5 equatorial; C11 on C10 axial	1.92
3	C1-O2-C3-O4 -6°; O2-C3-C5-C6 -11°; C12-C13-N14-C15 149°; C13-N14-C15-O16 -1°; N14-C15-C17-C18 -75°; hydrogen bond N14-H···O20 2.06 Å	2.13
4	C1-O2-C3-O4 3°; O2-C3-C5-C6 170°; C12-C13-N14-C15 149°; C13-N14-C15-O16 -1°; N14-C15-C17-C18 -72°; hydrogen bond N14-H···O20 2.18 Å	2.18
5	C1-O2-C3-O4 -1°; O2-C3-C5-C6 152°; C12-C13-N14-C15 83°; C13-N14-C15-O16 -2°; N14-C15-C17-C18 -174°; C3 on C5 axial; C13 on C5 equatorial; C11 on C10 axial	3.73

## C#C/C=C/C=C/C=C\Br

conformer	shape	ΔE (kcal/mol)
1	C3-C4-C5-C6 180°; C5-C6-C7-C8 180°	0.00
2	C3-C4-C5-C6 24°; C5-C6-C7-C8 180°	3.25
3	C3-C4-C5-C6 179°; C5-C6-C7-C8 -19°	3.98

## C#C/C=C/C=C\C=C/Br

conformer	shape	ΔE (kcal/mol)
1	C3-C4-C5-C6 180°; C5-C6-C7-C8 180°	0.00
2	C3-C4-C5-C6 39°; C5-C6-C7-C8 -172°	3.26
3	C3-C4-C5-C6 -178°; C5-C6-C7-C8 57°	3.90

## C#C/C=C/C=C\C=C\Br

conformer	shape	ΔE (kcal/mol)
1	C3-C4-C5-C6 180°; C5-C6-C7-C8 180°	0.00
2	C3-C4-C5-C6 175°; C5-C6-C7-C8 -42°	3.01
3	C3-C4-C5-C6 40°; C5-C6-C7-C8 -174°	3.40

## O=C(O)c1nc(CSc2ccccc2)no1

conformer	shape	ΔE (kcal/mol)
1	O1-C2-O3-H17 -180°; O1-C2-C4-N5 180°; N5-C6-C7-S8 -67°; C6-C7-S8-C9 -57°; C7-S8-C9-C10 101°; hydrogen bond O3-H···N5 2.17 Å	0.00
2	O1-C2-O3-H17 -180°; O1-C2-C4-N5 180°; N5-C6-C7-S8 -65°; C6-C7-S8-C9 -55°; C7-S8-C9-C10 -78°; hydrogen bond O3-H···N5 2.17 Å	0.00
3	O1-C2-O3-H17 -179°; O1-C2-C4-N5 -176°; N5-C6-C7-S8 -76°; C6-C7-S8-C9 61°; C7-S8-C9-C10 -109°; hydrogen bond O3-H···N5 2.16 Å	0.38
4	O1-C2-O3-H17 0°; O1-C2-C4-N5 175°; N5-C6-C7-S8 -68°; C6-C7-S8-C9 -55°; C7-S8-C9-C10 102°	0.79
5	O1-C2-O3-H17 0°; O1-C2-C4-N5 -4°; N5-C6-C7-S8 -67°; C6-C7-S8-C9 -55°; C7-S8-C9-C10 103°	1.17